Conformers (calculated, isolated molecules, atoms numbered as in the SMILES, hydrogens last, ±0.4 kJ/mol)

CP(C)(=O)CB(O)O

conformer: shape | ΔE (kJ/mol)
1: C1-P2-C5-B6 169°; P2-C5-B6-O7 151°; C5-B6-O7-H17 0°; C5-B6-O8-H18 4°; hydrogen bond O8-H···O4 1.86 Å | 0.0
2: C1-P2-C5-B6 -83°; P2-C5-B6-O7 68°; C5-B6-O7-H17 -176°; C5-B6-O8-H18 176° | 23.0
3: C1-P2-C5-B6 68°; P2-C5-B6-O7 107°; C5-B6-O7-H17 -179°; C5-B6-O8-H18 -179° | 25.9
4: C1-P2-C5-B6 56°; P2-C5-B6-O7 -2°; C5-B6-O7-H17 -180°; C5-B6-O8-H18 -180° | 29.2

CP(C)(=O)CC(F)F

1: C1-P2-C5-C6 -171°; P2-C5-C6-F7 174° | 0.0
2: C1-P2-C5-C6 -56°; P2-C5-C6-F7 59° | 6.1
3: C1-P2-C5-C6 43°; P2-C5-C6-F7 44° | 13.9

CP(C)(=O)CC(N)=O

1: C1-P2-C5-C6 66°; P2-C5-C6-N7 52°; C5-C6-N7-H17 -174°; hydrogen bond N7-H···O4 2.06 Å | 0.0
2: C1-P2-C5-C6 -40°; P2-C5-C6-N7 115°; C5-C6-N7-H17 12° | 13.5

CP(C)(=O)CC1CC1

1: C1-P2-C5-C6 68°; P2-C5-C6-C7 -163° | 0.0
2: C1-P2-C5-C6 54°; P2-C5-C6-C7 -88° | 1.3
3: C1-P2-C5-C6 -60°; P2-C5-C6-C7 -72° | 2.4
4: C1-P2-C5-C6 79°; P2-C5-C6-C7 -13° | 7.7

CP(C)(=O)CCC#N

1: C1-P2-C5-C6 83°; P2-C5-C6-C7 -75° | 0.0
2: C1-P2-C5-C6 79°; P2-C5-C6-C7 178° | 1.9
3: C1-P2-C5-C6 31°; P2-C5-C6-C7 61° | 6.2
4: C1-P2-C5-C6 55°; P2-C5-C6-C7 180° | 10.0
5: C1-P2-C5-C6 -87°; P2-C5-C6-C7 -83° | 16.0

CP(C)(=O)CCCO

1: C1-P2-C5-C6 -170°; P2-C5-C6-C7 -59°; C5-C6-C7-O8 75°; C6-C7-O8-H21 -79°; hydrogen bond O8-H···O4 1.83 Å | 0.0
2: C1-P2-C5-C6 -60°; P2-C5-C6-C7 -48°; C5-C6-C7-O8 -46°; C6-C7-O8-H21 85°; hydrogen bond O8-H···O4 1.93 Å | 4.3
3: C1-P2-C5-C6 133°; P2-C5-C6-C7 76°; C5-C6-C7-O8 -52°; C6-C7-O8-H21 -39°; hydrogen bond O8-H···O4 1.95 Å | 6.9
4: C1-P2-C5-C6 -178°; P2-C5-C6-C7 177°; C5-C6-C7-O8 61°; C6-C7-O8-H21 178° | 19.1
5: C1-P2-C5-C6 -156°; P2-C5-C6-C7 -63°; C5-C6-C7-O8 -55°; C6-C7-O8-H21 -173° | 20.2